## Conformers of C=C[C@H]1CCC(=O)[C@@H](C=O)C1, calculated (isolated molecules, atoms numbered as in the SMILES, hydrogens last, from a machine-learned potential, ±0.4 kJ/mol)

conformer	shape	relative energy (kJ/mol)
1	C1-C2-C3-C4 118°; C6-C8-C9-O10 130°	0.00
2	C1-C2-C3-C4 -122°; C6-C8-C9-O10 129°	1.08
3	C1-C2-C3-C4 120°; C6-C8-C9-O10 -131°	1.78
4	C1-C2-C3-C4 -124°; C6-C8-C9-O10 -132°	3.52
5	C1-C2-C3-C4 16°; C6-C8-C9-O10 142°	9.25